## Effects of one substituent, computed (gas phase, 298.15 K, ±0.02 eV)

### Bond dissociation enthalpy

substituent          molecule                      product                               bond dissociation enthalpy (eV)
dimethylphosphoryl   CP(C)(=O)c1cccc(CC(=O)O)c1    CP(C)(=O)c1c[c]cc(CC(=O)O)c1 + [H]    4.889
hydroperoxy          O=C(O)Cc1cccc(OO)c1           O=C(O)Cc1c[c]cc(OO)c1 + [H]           4.899
chloromethyl         O=C(O)Cc1cccc(CCl)c1          O=C(O)Cc1c[c]cc(CCl)c1 + [H]          4.899
dimethoxyphosphoryl  COP(=O)(OC)c1cccc(CC(=O)O)c1  COP(=O)(OC)c1c[c]cc(CC(=O)O)c1 + [H]  4.900
ethynyl              C#Cc1cccc(CC(=O)O)c1          C#Cc1c[c]cc(CC(=O)O)c1 + [H]          4.902
phosphono            O=C(O)Cc1cccc(P(=O)(O)O)c1    O=C(O)Cc1c[c]cc(P(=O)(O)O)c1 + [H]    4.902
azido                [N-]=[N+]=Nc1cccc(CC(=O)O)c1  [N-]=[N+]=Nc1c[c]cc(CC(=O)O)c1 + [H]  4.907
trifluoromethyl      O=C(O)Cc1cccc(C(F)(F)F)c1     O=C(O)Cc1c[c]cc(C(F)(F)F)c1 + [H]     4.919

substituent     molecule                           product                                     bond dissociation enthalpy (eV)
4-nitrophenyl   O=CCC(=O)OCc1ccc([N+](=O)[O-])cc1  [O]C(=O)CC=O + [CH2]c1ccc([N+](=O)[O-])cc1  3.334
formyl          O=CCOC(=O)CC=O                     [CH2]C=O + [O]C(=O)CC=O                     3.549
dimethylamino   CN(C)COC(=O)CC=O                   [CH2]N(C)C + [O]C(=O)CC=O                   3.777
amino           NCOC(=O)CC=O                       [CH2]N + [O]C(=O)CC=O                       3.857
methylsulfonyl  CS(=O)(=O)COC(=O)CC=O              [CH2]S(C)(=O)=O + [O]C(=O)CC=O              3.901
ethyl           CCCOC(=O)CC=O                      [CH2]CC + [O]C(=O)CC=O                      3.976
benzyl          O=CCC(=O)OCCc1ccccc1               [O]C(=O)CC=O + [CH2]Cc1ccccc1               4.041
hydroxymethyl   O=CCC(=O)OCCO                      [O]C(=O)CC=O + [CH2]CO                      4.063

### Deprotonation enthalpy

substituent     molecule                   product                        deprotonation enthalpy (eV)
nitro           NCNS(=O)(=O)C[N+](=O)[O-]  NCNS(=O)(=O)[CH-][N+](=O)[O-]  14.261
methylsulfonyl  CS(=O)(=O)CS(=O)(=O)NCN    CS(=O)(=O)[CH-]S(=O)(=O)NCN    14.619
mercapto        NCNS(=O)(=O)CS             NCNS(=O)(=O)[CH-]S             15.466
acetoxy         CC(=O)OCS(=O)(=O)NCN       CC(=O)O[CH-]S(=O)(=O)NCN       15.722
H               CS(=O)(=O)NCN              [CH2-]S(=O)(=O)NCN             15.845
fluoro          NCNS(=O)(=O)CF             NCNS(=O)(=O)[CH-]F             15.847
hydroxy         NCNS(=O)(=O)CO             NCNS(=O)(=O)[CH-]O             16.034
amino           NCNS(=O)(=O)CN             N[CH-]S(=O)(=O)NCN             16.061